Conformers of O=C(O)CCC(=S)B(O)O, calculated (gas phase, atoms numbered as in the SMILES, hydrogens last, ±0.004 eV)

conformer: shape | ΔE (eV)
1: O1-C2-O3-H11 1°; O1-C2-C4-C5 8°; C2-C4-C5-C6 -59°; C4-C5-C6-S7 -61°; C5-C6-B8-O9 13° | 0.000
2: O1-C2-O3-H11 -2°; O1-C2-C4-C5 80°; C2-C4-C5-C6 -60°; C4-C5-C6-S7 -91°; C5-C6-B8-O9 -172° | 0.056
3: O1-C2-O3-H11 0°; O1-C2-C4-C5 -130°; C2-C4-C5-C6 178°; C4-C5-C6-S7 -108°; C5-C6-B8-O9 1° | 0.066
4: O1-C2-O3-H11 179°; O1-C2-C4-C5 -101°; C2-C4-C5-C6 55°; C4-C5-C6-S7 -113°; C5-C6-B8-O9 6° | 0.281